Bonds broken and formed, computed (isolated molecules, 298.15 K, bond dissociation enthalpies in kJ/mol, ±1.9 kJ/mol)

NCCC(N)=O + F -> NCCC(=O)F + N: ΔH 34.3 kJ/mol
  broken: C-N in NCCC(N)=O 418.1, F-H in F 570.3
  formed: C-F in NCCC(=O)F 505.5, N-H in N 448.6

CC(=O)CN(C)C + S -> CN(C)CC(=O)S + C: ΔH -21.1 kJ/mol
  broken: C-C in CC(=O)CN(C)C 347.3, S-H in S 380.5
  formed: C-S in CN(C)CC(=O)S 310.9, C-H in C 438.0